Calculated reaction energies (isolated molecules, 298.15 K, machine-learned potential, ±5 kJ/mol):

| reaction | type | ΔH (kJ/mol) | ΔG (kJ/mol) |
| --- | --- | --- | --- |
| NC1CC(C(=O)Nc2ncccn2)Cc2cc3ccccc3cc21 + O → NC1CC(C(=O)O)Cc2cc3ccccc3cc21 + Nc1ncccn1 | hydrolysis of the C(=O)-N bond | -8 | -19 |
| NC1CC(C(=O)Nc2ncccn2)Cc2cc3ccccc3cc21 + ClCl → NC1CC(C(=O)Nc2ncccn2)Cc2cc3cccc(Cl)c3cc21 + Cl | chlorination of the aromatic ring | -119 | -117 |
| C=CNC(C=C)c1ccc(C(F)(F)F)cc1 + [H][H] → C=CNC(CC)c1ccc(C(F)(F)F)cc1 | hydrogenation of the C=C bond | -129 | -94 |
| C=CNC(C=C)c1ccc(C(F)(F)F)cc1 + C=CC=C → C=CC(NC1CC=CCC1)c1ccc(C(F)(F)F)cc1 | Diels-Alder reaction with 1,3-butadiene | -148 | -86 |